**Isomers of C17H28N2S (computed, isolated molecules, 298.15 K, ±0.3 kcal/mol)**

| isomer | enthalpy above the lowest of these (kcal/mol) |
| --- | --- |
| Cc1cc(C(C)(C)C)nc(S[C@@H]2CCC[C@@H]2C(C)C)n1 | 0.0 |
| Cc1cc(C(C)(C)C)nc(S[C@@H]2CCC[C@H]2C(C)C)n1 | 0.1 |